## Computed electron affinities of radicals (isolated molecules, 298.15 K, machine-learned potential, ±0.03 eV)

radical,anion,electron affinity (eV)
O=C([CH]Br)Nc1cccc(C(=O)O)c1,O=C([CH-]Br)Nc1cccc(C(=O)O)c1,2.341
[CH2]C(=O)Nc1ccnc(O)n1,[CH2-]C(=O)Nc1ccnc(O)n1,2.375
O=C(CBr)[N]c1cccc(C(=O)O)c1,O=C(CBr)[N-]c1cccc(C(=O)O)c1,3.326
CC(=O)Nc1ccnc([O])n1,CC(=O)Nc1ccnc([O-])n1,3.405
CC(C)(C)C1=Nc2ccc(Br)cc2[N]1,CC(C)(C)c1nc2ccc(Br)cc2[n-]1,3.424
CC(=O)[N]c1ccnc(O)n1,CC(=O)[N-]c1ccnc(O)n1,3.519
[O]C(=O)c1cccc(NC(=O)CBr)c1,O=C(CBr)Nc1cccc(C(=O)[O-])c1,3.821